Proton affinities (calculated, gas phase, 298.15 K, machine-learned potential, ±2 kJ/mol):

CSc1nsc(C#N)n1:

ion formed: atom | proton affinity (kJ/mol)
CSc1nsc(C#N)[nH+]1: N | 828
CSc1nc(C#N)s[nH+]1: N | 821
CSc1nsc(C#[NH+])n1: N | 758
C[SH+]c1nsc(C#N)n1: S | 756

C#CCCC(O)C(O)O:

C#CCCC([OH2+])C(O)O: O | 836
C#CCCC(O)C(O)[OH2+]: O | 835